**Calculated electron affinities of radicals (isolated molecules, 298.15 K, from a machine-learned potential, ±1.8 kJ/mol)**

radical: anion; electron affinity (kJ/mol)
- CC[C](Br)C(C)=O: CC[C-](Br)C(C)=O; 185.4
- [CH2]C(=O)C(Br)CC: [CH2-]C(=O)C(Br)CC; 219.5
- [CH2]C(=O)CC(Br)CC: [CH2-]C(=O)CC(Br)CC; 217.6